Conformers, calculated (isolated molecules, atoms numbered as in the SMILES, hydrogens last, ±0.004 eV)

**N#C[C@@]1(Cl)C[C@H]1NCc1ccccn1**

| conformer | shape | energy above the lowest (eV) |
| --- | --- | --- |
| 1 | C5-C6-N7-C8 155°; C6-N7-C8-C9 -174°; N7-C8-C9-C10 88° | 0.000 |
| 2 | C5-C6-N7-C8 165°; C6-N7-C8-C9 -63°; N7-C8-C9-C10 -96° | 0.005 |
| 3 | C5-C6-N7-C8 147°; C6-N7-C8-C9 -168°; N7-C8-C9-C10 -152° | 0.016 |
| 4 | C5-C6-N7-C8 -83°; C6-N7-C8-C9 -62°; N7-C8-C9-C10 147° | 0.022 |
| 5 | C5-C6-N7-C8 151°; C6-N7-C8-C9 73°; N7-C8-C9-C10 30° | 0.040 |

**N#C[C@@]1(Cl)CC[C@@H](N)[C@@H](C(=O)c2ccc(CCCO)cc2)CS1**

| conformer | shape | energy above the lowest (eV) |
| --- | --- | --- |
| 1 | C6-C7-N8-H29 -65°; C7-C9-C10-O11 25°; C9-C10-C12-C13 -167°; C14-C15-C16-C17 -74°; C15-C16-C17-C18 -61°; hydrogen bond N8-H···O11 2.26 Å | 0.000 |
| 2 | C6-C7-N8-H29 73°; C7-C9-C10-O11 94°; C9-C10-C12-C13 0°; C14-C15-C16-C17 84°; C15-C16-C17-C18 61° | 0.008 |
| 3 | C6-C7-N8-H29 68°; C7-C9-C10-O11 21°; C9-C10-C12-C13 -164°; C14-C15-C16-C17 76°; C15-C16-C17-C18 65°; hydrogen bond N8-H···O11 2.27 Å | 0.052 |
| 4 | C6-C7-N8-H29 -180°; C7-C9-C10-O11 81°; C9-C10-C12-C13 162°; C14-C15-C16-C17 -65°; C15-C16-C17-C18 -75° | 0.092 |
| 5 | C6-C7-N8-H29 74°; C7-C9-C10-O11 24°; C9-C10-C12-C13 9°; C14-C15-C16-C17 95°; C15-C16-C17-C18 179° | 0.099 |

**N#C[C@@]1(Cl)CC[C@H](N)[C@H](C(=O)c2ccc(CCCO)cc2)CS1**

| conformer | shape | energy above the lowest (eV) |
| --- | --- | --- |
| 1 | C6-C7-N8-H29 170°; C7-C9-C10-O11 -14°; C9-C10-C12-C13 171°; C14-C15-C16-C17 -80°; C15-C16-C17-C18 -60°; hydrogen bond N8-H···O11 2.15 Å | 0.000 |
| 2 | C6-C7-N8-H29 53°; C7-C9-C10-O11 -14°; C9-C10-C12-C13 171°; C14-C15-C16-C17 -96°; C15-C16-C17-C18 60°; hydrogen bond N8-H···O11 2.14 Å | 0.003 |
| 3 | C6-C7-N8-H29 170°; C7-C9-C10-O11 -14°; C9-C10-C12-C13 -9°; C14-C15-C16-C17 -85°; C15-C16-C17-C18 179°; hydrogen bond N8-H···O11 2.16 Å | 0.069 |
| 4 | C6-C7-N8-H29 66°; C7-C9-C10-O11 -29°; C9-C10-C12-C13 -6°; C14-C15-C16-C17 112°; C15-C16-C17-C18 -64°; hydrogen bond N8-H···O11 2.27 Å | 0.110 |
| 5 | C6-C7-N8-H29 -52°; C7-C9-C10-O11 -28°; C9-C10-C12-C13 -6°; C14-C15-C16-C17 96°; C15-C16-C17-C18 -179°; hydrogen bond N8-H···O11 2.26 Å | 0.113 |

**N#C[C@@]1(Cl)CC[C@@H]2CCC[C@@H]2S1**

| conformer | shape | energy above the lowest (eV) |
| --- | --- | --- |
| 1 | differs in other angles | 0.000 |
| 2 | differs in other angles | 0.029 |
| 3 | differs in other angles | 0.040 |